Computed positions (Å), a relaxed molecule. Atoms in no particular order

H1: at (0.014, -4.601, 1.039)
C2: at (1.643, -1.730, -0.622)
H3: at (2.130, -0.823, 1.230)
O4: at (2.531, -0.653, -2.344)
C5: at (0.542, 0.282, 0.318)
H6: at (-0.066, -0.592, 2.181)
C7: at (-1.844, 1.666, 0.430)
O8: at (-3.350, 3.193, -0.411)
C9: at (1.022, -2.873, -0.029)
C10: at (-1.002, 1.869, -0.654)
H11: at (0.862, 1.298, -1.543)
C12: at (-1.531, 0.790, 1.457)
N13: at (-3.112, 2.402, 0.490)
C14: at (0.193, 1.167, -0.703)
C15: at (1.829, -0.501, 0.235)
H16: at (-1.288, 2.560, -1.430)
H17: at (-2.217, 0.662, 2.278)
C18: at (-0.329, 0.098, 1.391)
C19: at (0.486, -3.782, 0.554)
O20: at (-3.851, 2.181, 1.437)
H21: at (2.749, -0.891, -3.248)
H22: at (2.620, 0.111, -0.191)
N23: at (1.968, -1.836, -1.861)

Bonds of each atom but hydrogen, with their lengths:
C2: C9 1.430, C15 1.510, N23 1.285
O4: H21 0.960, N23 1.396
C5: C14 1.396, C15 1.509, C18 1.394
C7: C10 1.388, C12 1.386, N13 1.467
O8: N13 1.222
C9: C2 1.430, C19 1.206
C10: C7 1.388, C14 1.387, H16 1.078
C12: C7 1.386, H17 1.078, C18 1.389
N13: C7 1.467, O8 1.222, O20 1.221
C14: C5 1.396, C10 1.387, H11 1.082
C15: C2 1.510, H3 1.088, C5 1.509, H22 1.087
C18: C5 1.394, H6 1.081, C12 1.389
C19: H1 1.062, C9 1.206
O20: N13 1.221
N23: C2 1.285, O4 1.396

Double bonds: C2=N23, O8=N13
Triple bond: C9#C19
Aromatic bonds: C5:C14, C5:C18, C7:C10, C7:C12, C10:C14, C12:C18

C2=N23 E: C9 and O4 on opposite sides

SMILES: C#C/C(Cc1ccc([N+](=O)[O-])cc1)=N/O

Atoms in the order of the SMILES: C19, C9, C2, C15, C5, C18, C12, C7, N13, O8, O20, C10, C14, N23, O4